Bond strengths, calculated (gas phase, 298.15 K, some bonds left out, from a machine-learned potential, ±2 kJ/mol)

CC(C)Oc1ccccn1

| bond | radicals formed | bond dissociation enthalpy (kJ/mol) |
| --- | --- | --- |
| C-C | [CH3] + C[CH]Oc1ccccn1 | 371 |
| C-O | C[CH]C + [O]c1ccccn1 | 321 |
| C-O | CC(C)[O] + [c]1ccccn1 | 441 |
| C-H | [CH2]C(C)Oc1ccccn1 + [H] | 430 |
| C-H | C[C](C)Oc1ccccn1 + [H] | 413 |
| C-H | CC(C)Oc1[c]cccn1 + [H] | 479 |
| C-H | CC(C)Oc1c[c]ccn1 + [H] | 469 |
| C-H | CC(C)Oc1cc[c]cn1 + [H] | 480 |
| C-H | CC(C)Oc1ccc[c]n1 + [H] | 451 |

CSC1=CC(Br)C1

| bond | radicals formed | bond dissociation enthalpy (kJ/mol) |
| --- | --- | --- |
| C-S | [CH3] + [S]C1=CC(Br)C1 | 290 |
| C-S | C[S] + BrC1C=[C]C1 | 381 |
| C-Br | CSC1=C[CH]C1 + [Br] | 261 |
| C-H | [CH2]SC1=CC(Br)C1 + [H] | 400 |
| C-H | CSC1=[C]C(Br)C1 + [H] | 481 |
| C-H | CSC1=C[C](Br)C1 + [H] | 383 |
| C-H | CSC1=CC(Br)[CH]1 + [H] | 388 |

COC(C)([SiH3])OC

| bond | radicals formed | bond dissociation enthalpy (kJ/mol) |
| --- | --- | --- |
| C-O | C[O] + CO[C](C)[SiH3] | 334 |
| C-C | CO[C]([SiH3])OC + [CH3] | 340 |
| C-Si | CO[C](C)OC + [SiH3] | 313 |
| C-H | [CH2]OC(C)([SiH3])OC + [H] | 401 |
| C-H | [CH2]C([SiH3])(OC)OC + [H] | 421 |
| Si-H | COC(C)([SiH2])OC + [H] | 385 |

C#CCC(=O)NCBr

| bond | radicals formed | bond dissociation enthalpy (kJ/mol) |
| --- | --- | --- |
| C-C | [C]#C + [CH2]C(=O)NCBr | 509 |
| C-C | C#C[CH2] + O=[C]NCBr | 329 |
| C-N | C#CC[C]=O + [NH]CBr | 415 |
| C-N | C#CCC([NH])=O + [CH2]Br | 412 |
| C-Br | C#CCC(=O)N[CH2] + [Br] | 268 |
| C-H | [C]#CCC(=O)NCBr + [H] | 560 |
| C-H | C#C[CH]C(=O)NCBr + [H] | 362 |
| N-H | C#CCC(=O)[N]CBr + [H] | 468 |
| C-H | C#CCC(=O)N[CH]Br + [H] | 401 |

C=CC=CCC=O

| bond | radicals formed | bond dissociation enthalpy (kJ/mol) |
| --- | --- | --- |
| C-C | [CH]=C + [CH]=CCC=O | 485 |
| C-C | [CH]=CC=C + [CH2]C=O | 394 |
| C-C | [CH2]C=CC=C + [CH]=O | 263 |
| C-H | [CH]=CC=CCC=O + [H] | 468 |
| C-H | C=[C]C=CCC=O + [H] | 426 |
| C-H | C=C[C]=CCC=O + [H] | 428 |
| C-H | C=CC=[C]CC=O + [H] | 458 |
| C-H | C=CC=C[CH]C=O + [H] | 320 |
| C-H | C=CC=CC[C]=O + [H] | 372 |

CCc1c(CCn2cncc2C)ncc(NCc2cn[nH]c2)c1N

| bond | radicals formed | bond dissociation enthalpy (kJ/mol) |
| --- | --- | --- |
| C-C | [CH3] + [CH2]c1c(CCn2cncc2C)ncc(NCc2cn[nH]c2)c1N | 324 |
| C-C | [CH2]C + Cc1cncn1CCc1[c]c(N)c(NCc2cn[nH]c2)cn1 | 422 |
| C-C | CCc1[c]ncc(NCc2cn[nH]c2)c1N + [CH2]Cn1cncc1C | 442 |
| C-C | [CH2]c1ncc(NCc2cn[nH]c2)c(N)c1CC + [CH2]n1cncc1C | 337 |
| C-C | CCc1c(CCn2[c]cnc2)ncc(NCc2cn[nH]c2)c1N + [CH3] | 471 |
| C-N | CCc1c(N)[c]cnc1CCn1cncc1C + [NH]Cc1cn[nH]c1 | 441 |
| C-N | CCc1c(CCn2cncc2C)ncc([NH])c1N + [CH2]c1cn[nH]c1 | 252 |
| C-C | [CH2]Nc1cnc(CCn2cncc2C)c(CC)c1N + [c]1cn[nH]c1 | 446 |
| C-N | CCc1[c]c(NCc2cn[nH]c2)cnc1CCn1cncc1C + [NH2] | 445 |
| C-H | [CH2]Cc1c(CCn2cncc2C)ncc(NCc2cn[nH]c2)c1N + [H] | 424 |
| C-H | C[CH]c1c(CCn2cncc2C)ncc(NCc2cn[nH]c2)c1N + [H] | 383 |
| C-H | CCc1c([CH]Cn2cncc2C)ncc(NCc2cn[nH]c2)c1N + [H] | 388 |
| C-H | CCc1c(C[CH]n2cncc2C)ncc(NCc2cn[nH]c2)c1N + [H] | 398 |
| C-H | CCc1c(CCn2[c]ncc2C)ncc(NCc2cn[nH]c2)c1N + [H] | 487 |
| C-H | CCc1c(CCn2cn[c]c2C)ncc(NCc2cn[nH]c2)c1N + [H] | 492 |
| C-H | [CH2]c1cncn1CCc1ncc(NCc2cn[nH]c2)c(N)c1CC + [H] | 368 |
| C-H | CCc1c(CCn2cncc2C)n[c]c(NCc2cn[nH]c2)c1N + [H] | 448 |
| N-H | CCc1c(CCn2cncc2C)ncc([N]Cc2cn[nH]c2)c1N + [H] | 372 |
| C-H | CCc1c(CCn2cncc2C)ncc(N[CH]c2cn[nH]c2)c1N + [H] | 351 |
| C-H | CCc1c(CCn2cncc2C)ncc(NCc2[c]n[nH]c2)c1N + [H] | 487 |
| N-H | CCc1c(CCn2cncc2C)ncc(NCC2=C[N]N=C2)c1N + [H] | 467 |
| C-H | CCc1c(CCn2cncc2C)ncc(NCc2[c][nH]nc2)c1N + [H] | 492 |
| N-H | CCc1c(CCn2cncc2C)ncc(NCc2cn[nH]c2)c1[NH] + [H] | 380 |

CS(=O)(=O)c1cncc(N)c1

| bond | radicals formed | bond dissociation enthalpy (kJ/mol) |
| --- | --- | --- |
| C-S | [CH3] + Nc1cncc([S](=O)=O)c1 | 301 |
| C-S | C[S](=O)=O + Nc1c[c]cnc1 | 344 |
| C-N | CS(=O)(=O)c1c[c]cnc1 + [NH2] | 442 |
| C-H | [CH2]S(=O)(=O)c1cncc(N)c1 + [H] | 437 |
| C-H | CS(=O)(=O)c1[c]ncc(N)c1 + [H] | 458 |
| C-H | CS(=O)(=O)c1cn[c]c(N)c1 + [H] | 447 |
| N-H | CS(=O)(=O)c1cncc([NH])c1 + [H] | 391 |
| C-H | CS(=O)(=O)c1[c]c(N)cnc1 + [H] | 479 |

CC(=O)Oc1ccc2nc(C(N)=O)[nH]c2c1

| bond | radicals formed | bond dissociation enthalpy (kJ/mol) |
| --- | --- | --- |
| C-C | [CH3] + NC(=O)c1nc2ccc(O[C]=O)cc2[nH]1 | 390 |
| C-O | C[C]=O + NC(=O)c1nc2ccc([O])cc2[nH]1 | 308 |
| C-O | CC([O])=O + NC(=O)c1nc2cc[c]cc2[nH]1 | 418 |
| C-C | CC(=O)Oc1ccc2n[c][nH]c2c1 + N[C]=O | 461 |
| C-N | CC(=O)Oc1ccc2nc([C]=O)[nH]c2c1 + [NH2] | 446 |
| C-H | [CH2]C(=O)Oc1ccc2nc(C(N)=O)[nH]c2c1 + [H] | 412 |
| C-H | CC(=O)Oc1[c]cc2nc(C(N)=O)[nH]c2c1 + [H] | 481 |
| C-H | CC(=O)Oc1c[c]c2nc(C(N)=O)[nH]c2c1 + [H] | 481 |
| N-H | CC(=O)Oc1ccc2nc(C([NH])=O)[nH]c2c1 + [H] | 487 |
| N-H | CC(=O)Oc1ccc2c(c1)[N]C(C(N)=O)=N2 + [H] | 444 |
| C-H | CC(=O)Oc1[c]c2[nH]c(C(N)=O)nc2cc1 + [H] | 477 |